# Geometry and vibrations (calculated, isolated molecules, Å, at the energy minimum)

## C=C/C=C(\CCO)C(=O)C(F)(F)F, C8H9F3O2

22
C8H9F3O2
H -0.560 1.432 -3.283
F 1.035 3.056 0.562
C 0.106 0.572 -0.843
H -0.130 1.623 -0.946
O 0.743 0.540 2.670
C 0.800 -1.353 0.642
H -0.126 -3.165 1.335
H -0.826 -1.699 2.022
F -1.052 2.675 0.981
C -0.349 0.373 -3.225
C -0.421 -2.143 1.110
H -1.802 -1.370 -0.021
H 1.558 -1.398 1.423
H -0.430 -0.204 -4.133
F 0.318 3.079 2.588
C 0.196 2.471 1.425
H 0.189 -1.263 -2.024
C 0.001 -0.200 -2.064
C 0.465 0.086 0.369
H 1.204 -1.824 -0.252
O -1.415 -2.240 0.103
C 0.496 0.955 1.561

Frequencies (harmonic, cm-1): 37, 59, 67, 90, 116, 129, 174, 198, 226, 260, 311, 320, 338, 391, 410, 425, 483, 518, 570, 613, 674, 703, 762, 783, 856, 913, 936, 958, 966, 1016, 1019, 1072, 1084, 1152, 1183, 1201, 1235, 1243, 1274, 1330, 1349, 1362, 1389, 1407, 1425, 1466, 1486, 1518, 1629, 1675, 1743, 3039, 3071, 3116, 3127, 3150, 3189, 3206, 3250, 3831
Zero-point energy: 4.434 eV
Entropy at 298.15 K (vibrations below 60 cm^-1 counted as 60): 484.1 J/(mol K)
Rotational constants (GHz): 1.022, 0.569, 0.423

## C1CC[C@H]2[C@H](C1)CC[C@H]1CNCC[C@H]12, C13H23N

37
C13H23N
H -1.657 2.270 2.432
H -0.071 2.446 0.590
H -1.646 -1.229 3.413
H 2.349 -1.757 -2.103
H -0.981 0.825 4.296
H -1.115 1.784 -1.904
H -0.035 2.575 3.074
C -0.073 1.533 1.186
C -0.349 0.039 -0.894
H 0.671 -1.902 -2.598
H 1.723 -0.133 -0.365
C 1.567 -0.024 -3.136
H 2.362 0.631 -2.768
N -0.683 0.617 3.353
H -1.813 -1.432 0.927
H -0.507 0.142 -3.674
C 0.240 -1.581 1.492
H 1.873 -0.371 -4.124
C -1.582 -0.361 2.754
C -1.058 -0.783 1.386
H 0.037 -2.661 -0.358
H -2.600 0.044 2.631
C -0.179 1.223 -1.843
C -0.650 1.838 2.559
C 1.410 -1.205 -2.186
H 0.965 1.218 1.305
H 0.990 -0.988 2.016
H 0.396 1.633 -3.884
H 0.064 -2.470 2.103
H 1.695 -2.529 0.204
C 0.269 0.771 -3.228
H -1.100 -0.630 -1.339
C -0.893 0.448 0.481
C 0.946 -0.775 -0.797
H 0.574 1.906 -1.440
H -1.894 0.870 0.320
C 0.754 -1.981 0.116

Frequencies (harmonic, cm-1): 92, 103, 169, 178, 209, 252, 278, 312, 336, 341, 372, 394, 419, 452, 466, 494, 534, 550, 631, 681, 760, 793, 820, 850, 856, 866, 883, 898, 909, 929, 947, 972, 990, 1007, 1029, 1046, 1062, 1067, 1075, 1085, 1093, 1113, 1128, 1146, 1160, 1177, 1186, 1196, 1210, 1226, 1244, 1266, 1279, 1284, 1295, 1307, 1324, 1330, 1334, 1343, 1346, 1357, 1368, 1374, 1381, 1384, 1389, 1398, 1403, 1410, 1416, 1429, 1482, 1485, 1486, 1490, 1494, 1495, 1501, 1507, 1508, 1512, 2923, 2926, 2959, 2981, 2991, 3001, 3003, 3010, 3017, 3018, 3021, 3033, 3047, 3055, 3062, 3062, 3066, 3072, 3078, 3082, 3086, 3097, 3541
Zero-point energy: 9.453 eV
Entropy at 298.15 K (vibrations below 60 cm^-1 counted as 60): 438.4 J/(mol K)
Rotational constants (GHz): 1.388, 0.475, 0.397

## Sc1cnccc1Br, C5H4BrNS

12
C5H4BrNS
C -0.778 1.062 -0.690
H 2.057 1.779 1.442
H -1.774 -1.980 -1.196
H 0.138 -2.469 0.316
C 0.321 0.910 0.169
C -0.104 -1.453 0.043
H -1.066 2.060 -0.998
S 1.139 2.376 0.675
C -1.169 -1.176 -0.799
N -1.509 0.063 -1.168
Br 2.098 -0.778 1.674
C 0.649 -0.394 0.532

Frequencies (harmonic, cm-1): 94, 128, 180, 225, 278, 368, 425, 459, 527, 677, 730, 751, 833, 931, 935, 982, 1047, 1088, 1153, 1210, 1253, 1298, 1424, 1496, 1583, 1599, 2712, 3164, 3189, 3218
Zero-point energy: 2.105 eV
Entropy at 298.15 K (vibrations below 60 cm^-1 counted as 60): 373.0 J/(mol K)
Rotational constants (GHz): 1.692, 0.980, 0.621

## CC(=O)OC[C@H](O)[C@H](O)S(C)(=O)=O, C6H12O6S

25
C6H12O6S
O 0.931 0.804 1.324
O -0.167 -2.691 -0.670
H -3.038 -1.389 -0.603
H -0.075 3.326 3.135
O -0.372 -0.208 -2.556
O 1.273 2.992 0.964
H -0.515 -1.293 0.774
S -1.074 -0.305 -1.297
H 1.886 -1.530 0.540
O -1.409 0.896 -0.586
H 0.555 -2.802 -1.304
C 0.769 2.116 1.611
H -2.301 -2.176 -2.036
O 1.994 -1.273 -1.449
H 1.534 -0.780 -2.143
H 2.675 0.747 0.196
H 1.212 1.191 -0.690
C 1.393 -0.921 -0.219
H 0.167 1.618 3.599
C -0.122 2.296 2.800
C -0.075 -1.374 -0.218
C 1.610 0.547 0.093
C -2.548 -1.235 -1.560
H -3.161 -0.611 -2.206
H -1.141 2.054 2.501

Frequencies (harmonic, cm-1): 25, 55, 56, 98, 104, 153, 167, 178, 191, 230, 256, 266, 299, 330, 342, 385, 434, 498, 508, 514, 552, 598, 608, 657, 670, 769, 777, 876, 922, 972, 978, 1003, 1042, 1072, 1093, 1109, 1136, 1148, 1161, 1243, 1253, 1275, 1278, 1326, 1348, 1355, 1374, 1404, 1426, 1436, 1453, 1463, 1464, 1482, 1489, 1524, 1815, 3064, 3067, 3073, 3077, 3114, 3131, 3142, 3169, 3182, 3197, 3704, 3722
Zero-point energy: 5.349 eV
Entropy at 298.15 K (vibrations below 60 cm^-1 counted as 60): 503.3 J/(mol K)
Rotational constants (GHz): 1.089, 0.508, 0.434

## CC(=O)OC[C@H](O)[C@@H](O)S(C)(=O)=O, C6H12O6S

25
C6H12O6S
C -1.068 -0.334 -0.449
H -1.341 -2.219 3.396
H -0.759 -0.491 -2.571
H 2.441 2.442 -2.536
O 1.004 -2.634 1.961
O 0.556 0.864 -1.931
O -0.062 2.559 -0.593
H 2.840 1.864 -0.921
H -0.686 -0.610 2.954
C 2.167 2.506 -1.487
O -1.650 0.565 0.458
C 0.773 2.012 -1.276
C 0.157 -1.035 0.138
H 1.706 -0.619 1.182
C -1.229 -1.482 2.603
H -1.510 1.033 -2.041
H 0.630 -1.653 -0.636
C -0.754 0.285 -1.811
H 2.248 3.525 -1.127
O -1.058 -3.285 0.717
H -1.811 -1.113 -0.640
H -2.187 -1.195 2.183
O 1.041 -0.110 0.702
H -1.186 1.408 0.356
S -0.263 -2.285 1.369

Frequencies (harmonic, cm-1): 42, 59, 67, 76, 101, 146, 181, 201, 215, 220, 255, 271, 286, 326, 365, 413, 439, 456, 472, 511, 558, 580, 613, 658, 696, 780, 824, 878, 883, 965, 979, 989, 991, 1042, 1073, 1108, 1124, 1164, 1181, 1256, 1278, 1292, 1320, 1342, 1361, 1363, 1384, 1402, 1422, 1435, 1450, 1457, 1480, 1483, 1487, 1491, 1785, 3004, 3054, 3068, 3069, 3080, 3146, 3146, 3174, 3185, 3198, 3690, 3761
Zero-point energy: 5.347 eV
Entropy at 298.15 K (vibrations below 60 cm^-1 counted as 60): 502.9 J/(mol K)
Rotational constants (GHz): 1.451, 0.423, 0.401

## c1ncc(C2CC2)o1, C6H7NO

15
C6H7NO
O 0.463 -1.783 -0.316
H -0.874 1.944 0.425
C 0.004 -0.622 0.257
H 0.748 2.686 0.787
H -0.347 -3.686 -0.430
N -1.521 -2.234 0.588
C 0.841 0.571 0.138
H -1.856 -0.238 1.349
C -0.509 -2.687 -0.066
H 1.581 1.917 -1.468
C 0.687 1.464 -1.070
C 0.193 1.919 0.270
C -1.201 -0.896 0.808
H -0.052 1.172 -1.801
H 1.844 0.472 0.530

Frequencies (harmonic, cm-1): 58, 145, 188, 369, 447, 611, 658, 692, 796, 834, 846, 855, 902, 927, 950, 978, 1059, 1084, 1096, 1119, 1129, 1146, 1198, 1207, 1229, 1265, 1336, 1422, 1474, 1516, 1554, 1658, 3152, 3160, 3172, 3242, 3255, 3276, 3285
Zero-point energy: 3.303 eV
Entropy at 298.15 K (vibrations below 60 cm^-1 counted as 60): 343.1 J/(mol K)
Rotational constants (GHz): 6.017, 1.467, 1.274